# Computed heats of reaction (gas phase, 298.15 K, ±2 to 4 kJ/mol)

| reaction | type | reaction enthalpy (kJ/mol) | ΔG (kJ/mol) |
| --- | --- | --- | --- |
| O=S1CCCC(S)C1 + water (O) = SC1CCCSC1 + hydrogen peroxide (OO) | reverse of the oxidation of the sulfur atom with hydrogen peroxide | 218 | 212 |
| SC1(Cl)CCCSC1 + hydrogen chloride (Cl) = SC1CCCSC1 + chlorine (ClCl) | reverse of the chlorination of a saturated carbon | 124 | 119 |
| SC1CSCC(Cl)C1 + hydrogen chloride (Cl) = SC1CCCSC1 + chlorine (ClCl) | reverse of the chlorination of a saturated carbon | 132 | 130 |
| COC1CC(CO)CCC1(O)C#N = COC1CC(CO)CCC1=O + hydrogen cyanide (C#N) | reverse of the addition of hydrogen cyanide to the carbonyl group | 60 | 12 |
| methanol (CO) + COC1CC(C)CCC1=O = COC1CC(CO)CCC1=O + methane (C) | reverse of the exchange of groups with methane | -22 | -14 |
| COC1CC(CO)CCC1(O)O = COC1CC(CO)CCC1=O + water (O) | reverse of the hydration of the carbonyl group | 39 | -10 |
| COC1CC(C=O)CCC1=O + hydrogen ([H][H]) = COC1CC(CO)CCC1=O | reverse of the loss of hydrogen from the alcohol | -72 | -35 |
| COC1CC(CO)CCC1O = COC1CC(CO)CCC1=O + hydrogen ([H][H]) | reverse of the hydrogenation of the C=O bond | 76 | 39 |
| COC1CC(CO)CCC1=NO + water (O) = COC1CC(CO)CCC1=O + hydroxylamine (NO) | reverse of the oxime formation | 53 | 46 |
| COC1CC(CO)CCC1(O)OC = COC1CC(CO)CCC1=O + methanol (CO) | reverse of the addition of methanol to the carbonyl group | 47 | -10 |
| COC1CC(C(O)Cl)CCC1=O + hydrogen chloride (Cl) = COC1CC(CO)CCC1=O + chlorine (ClCl) | reverse of the chlorination of a saturated carbon | 141 | 137 |
| COC(=O)c1oc(OC)cc1Cc1ccccc1 + water (O) = COc1cc(Cc2ccccc2)c(C(=O)O)o1 + methanol (CO) | reverse of the esterification with methanol | 20 | 15 |
| COc1cc(Cc2ccccc2[N+](=O)[O-])c(C(=O)O)o1 + water (O) = COc1cc(Cc2ccccc2)c(C(=O)O)o1 + nitric acid (O[N+](=O)[O-]) | reverse of the nitration of the aromatic ring with nitric acid | 124 | 114 |
| COc1cc(Cc2ccccc2Cl)c(C(=O)O)o1 + hydrogen chloride (Cl) = COc1cc(Cc2ccccc2)c(C(=O)O)o1 + chlorine (ClCl) | reverse of the chlorination of the aromatic ring | 128 | 124 |
| COc1cc(Cc2ccccc2)c(C)o1 + formic acid (O=CO) = COc1cc(Cc2ccccc2)c(C(=O)O)o1 + methane (C) | reverse of the exchange of groups with methane | -38 | -27 |
| CNC(=O)c1oc(OC)cc1Cc1ccccc1 + water (O) = COc1cc(Cc2ccccc2)c(C(=O)O)o1 + methylamine (CN) | reverse of the condensation of the acid with methylamine | 38 | 36 |
| COc1cc(C)c(C(=O)O)o1 + toluene (Cc1ccccc1) = COc1cc(Cc2ccccc2)c(C(=O)O)o1 + methane (C) | reverse of the exchange of groups with methane | -13 | 4 |
| COc1cc(Cc2ccccc2)co1 + carbon dioxide (O=C=O) = COc1cc(Cc2ccccc2)c(C(=O)O)o1 | reverse of the loss of carbon dioxide | 11 | 57 |
| COc1cc(C(Cl)c2ccccc2)c(C(=O)O)o1 + hydrogen chloride (Cl) = COc1cc(Cc2ccccc2)c(C(=O)O)o1 + chlorine (ClCl) | reverse of the chlorination of a saturated carbon | 117 | 114 |
| methylamine (CN) + O=C(O)CCF = CNC(=O)CCF + water (O) | reverse of the hydrolysis of the C(=O)-N bond | -29 | -26 |
| CCC(=O)NC + fluoromethane (CF) = CNC(=O)CCF + methane (C) | reverse of the exchange of groups with methane | -26 | -19 |
| CNC(=O)CC(F)Cl + hydrogen chloride (Cl) = CNC(=O)CCF + chlorine (ClCl) | reverse of the chlorination of a saturated carbon | 129 | 128 |
| CCCF + CNC=O = CNC(=O)CCF + methane (C) | reverse of the exchange of groups with methane | -34 | -26 |
| CNC(=O)C(Cl)CF + hydrogen chloride (Cl) = CNC(=O)CCF + chlorine (ClCl) | reverse of the chlorination of a saturated carbon | 116 | 113 |
| O=CC1COC(CO)C1 + hydrogen ([H][H]) = OCC1COC(CO)C1 | reverse of the loss of hydrogen from the alcohol | -74 | -34 |
| C=C1COC(CO)C1 + water (O) = OCC1COC(CO)C1 | reverse of the loss of water | -37 | 15 |
| C=C1CC(CO)CO1 + water (O) = OCC1COC(CO)C1 | reverse of the loss of water | -23 | 29 |
| CC1COC(CO)C1 + methanol (CO) = OCC1COC(CO)C1 + methane (C) | reverse of the exchange of groups with methane | -27 | -13 |
| OCC1COC(CO)C1Cl + hydrogen chloride (Cl) = OCC1COC(CO)C1 + chlorine (ClCl) | reverse of the chlorination of a saturated carbon | 115 | 119 |
| O=CC1CC(CO)CO1 + hydrogen ([H][H]) = OCC1COC(CO)C1 | reverse of the loss of hydrogen from the alcohol | -86 | -48 |
| CC1CC(CO)CO1 + methanol (CO) = OCC1COC(CO)C1 + methane (C) | reverse of the exchange of groups with methane | -28 | -17 |
| OCC1COC(C(O)Cl)C1 + hydrogen chloride (Cl) = OCC1COC(CO)C1 + chlorine (ClCl) | reverse of the chlorination of a saturated carbon | 137 | 137 |
| NC(=O)C(C[SiH3])C(N)=O = N#CC(C[SiH3])C(N)=O + water (O) | reverse of the addition of water to the C≡N bond | 83 | 37 |
| N#CC(Cl)(C[SiH3])C(N)=O + hydrogen chloride (Cl) = N#CC(C[SiH3])C(N)=O + chlorine (ClCl) | reverse of the chlorination of a saturated carbon | 93 | 92 |
| ammonia (N) + N#CC(C[SiH3])C(=O)O = N#CC(C[SiH3])C(N)=O + water (O) | reverse of the hydrolysis of the C(=O)-N bond | -24 | -20 |
| CC[SiH3] + N#CCC(N)=O = N#CC(C[SiH3])C(N)=O + methane (C) | reverse of the exchange of groups with methane | -18 | -5 |
| CC(C#N)C[SiH3] + formamide (NC=O) = N#CC(C[SiH3])C(N)=O + methane (C) | reverse of the exchange of groups with methane | -32 | -19 |
| N#CC(C(N)=O)C([SiH3])Cl + hydrogen chloride (Cl) = N#CC(C[SiH3])C(N)=O + chlorine (ClCl) | reverse of the chlorination of a saturated carbon | 107 | 107 |